Bond dissociation enthalpy by substituent (computed, isolated molecules, 298.15 K, ±0.02 eV):

substituent	molecule	product	bond dissociation enthalpy (eV)
phenyl	O=Cc1coc(-c2ccccc2)n1	O=Cc1[c]oc(-c2ccccc2)n1 + [H]	5.302
chloro	O=Cc1coc(Cl)n1	O=Cc1[c]oc(Cl)n1 + [H]	5.326
amino	Nc1nc(C=O)co1	Nc1nc(C=O)[c]o1 + [H]	5.324
carbamoyl	NC(=O)c1nc(C=O)co1	NC(=O)c1nc(C=O)[c]o1 + [H]	5.324
dimethylamino	CN(C)c1nc(C=O)co1	CN(C)c1nc(C=O)[c]o1 + [H]	5.307
cyano	N#Cc1nc(C=O)co1	N#Cc1nc(C=O)[c]o1 + [H]	5.340
cyclopropyl	O=Cc1coc(C2CC2)n1	O=Cc1[c]oc(C2CC2)n1 + [H]	5.302
bromo	O=Cc1coc(Br)n1	O=Cc1[c]oc(Br)n1 + [H]	5.323
H	O=Cc1cocn1	O=Cc1[c]ocn1 + [H]	5.312
methylsulfonyl	CS(=O)(=O)c1nc(C=O)co1	CS(=O)(=O)c1nc(C=O)[c]o1 + [H]	5.341
formyl	O=Cc1coc(C=O)n1	O=Cc1[c]oc(C=O)n1 + [H]	5.310
hydroxymethyl	O=Cc1coc(CO)n1	O=Cc1[c]oc(CO)n1 + [H]	5.319
vinyl	C=Cc1nc(C=O)co1	C=Cc1nc(C=O)[c]o1 + [H]	5.297
methoxy	COc1nc(C=O)co1	COc1nc(C=O)[c]o1 + [H]	5.326
benzyl	O=Cc1coc(Cc2ccccc2)n1	O=Cc1[c]oc(Cc2ccccc2)n1 + [H]	5.293
carboxy	O=Cc1coc(C(=O)O)n1	O=Cc1[c]oc(C(=O)O)n1 + [H]	5.331
hydroxy	O=Cc1coc(O)n1	O=Cc1[c]oc(O)n1 + [H]	5.339
ethynyl	C#Cc1nc(C=O)co1	C#Cc1nc(C=O)[c]o1 + [H]	5.304
tert-butyl	CC(C)(C)c1nc(C=O)co1	CC(C)(C)c1nc(C=O)[c]o1 + [H]	5.283
aminomethyl	NCc1nc(C=O)co1	NCc1nc(C=O)[c]o1 + [H]	5.288